Computed reaction enthalpies from bond strengths (gas phase, 298.15 K, bond dissociation enthalpies in kJ/mol, ±2 kJ/mol):

FC(F)C1=CC(OC(F)(F)F)C1 + S -> FC(F)S + FC(F)(F)OC1C=CC1; broken C-C in FC(F)C1=CC(OC(F)(F)F)C1 444.7, S-H in S 380.5; formed C-S in FC(F)S 316.5, C-H in FC(F)(F)OC1C=CC1 472.1; ΔH 825.2 - 788.6 = 36.6 kJ/mol